Isomers of C10H11NO2, computed (isolated molecules, 298.15 K, ±0.2 kcal/mol):

| isomer | relative enthalpy (kcal/mol) |
| --- | --- |
| CC(=O)C/C(O)=C\c1ccncc1 | 2.3 |
| CC(=O)C/C(O)=C/c1ccncc1 | 0.0 |